## Calculated electron affinities of radicals (gas phase, 298.15 K, machine-learned potential, ±0.03 eV)

| radical | anion | electron affinity (eV) |
| --- | --- | --- |
| COC(=O)c1ncc2cc(O)c([N]O)cc2c1S | COC(=O)c1ncc2cc(O)c([N-]O)cc2c1S | 2.590 |
| [CH2]C(=O)N(Cc1cnc(C(=O)OC)c(C(F)(F)F)n1)c1nnon1 | [CH2-]C(=O)N(Cc1cnc(C(=O)OC)c(C(F)(F)F)n1)c1nnon1 | 2.828 |
| COC(=O)c1ncc2cc(O)c(NO)cc2c1[S] | COC(=O)c1ncc2cc(O)c(NO)cc2c1[S-] | 2.859 |
| COC(=O)c1ncc2cc([O])c(NO)cc2c1S | COC(=O)c1ncc2cc([O-])c(NO)cc2c1S | 3.209 |
| COC(=O)c1ncc2c(Cl)nncc2c1C(=O)[N]C(F)F | COC(=O)c1ncc2c(Cl)nncc2c1C(=O)[N-]C(F)F | 4.584 |